Electron affinities of radicals (computed, isolated molecules, 298.15 K, machine-learned potential, ±2 kJ/mol):

radical	anion	electron affinity (kJ/mol)
Cc1cccnc1C[O]	Cc1cccnc1C[O-]	206
Cc1cccnc1[O]	Cc1cccnc1[O-]	254